## Computed conformers (gas phase, atoms numbered as in the SMILES, hydrogens last, from a machine-learned potential, ±0.004 eV)

### N#C/C=C/[C@H]1C[C@@H]1Oc1ccccc1

conformer: shape, energy above the lowest (eV)
1: C3-C4-C5-C6 150°; C6-C7-O8-C9 -150°; C7-O8-C9-C10 2°, 0.000
2: C3-C4-C5-C6 -12°; C6-C7-O8-C9 -152°; C7-O8-C9-C10 -180°, 0.041
3: C3-C4-C5-C6 11°; C6-C7-O8-C9 84°; C7-O8-C9-C10 178°, 0.080
4: C3-C4-C5-C6 -89°; C6-C7-O8-C9 83°; C7-O8-C9-C10 -4°, 0.106

### N#CC/C=C\[C@H](C=O)Oc1ccccc1

1: C2-C3-C4-C5 -72°; C4-C5-C6-C7 -84°; C5-C6-C7-O8 67°; C5-C6-O9-C10 -74°; C6-O9-C10-C11 -4°, 0.000
2: C2-C3-C4-C5 -118°; C4-C5-C6-C7 -81°; C5-C6-C7-O8 64°; C5-C6-O9-C10 -74°; C6-O9-C10-C11 -178°, 0.021
3: C2-C3-C4-C5 -134°; C4-C5-C6-C7 -75°; C5-C6-C7-O8 89°; C5-C6-O9-C10 -174°; C6-O9-C10-C11 3°, 0.022
4: C2-C3-C4-C5 -61°; C4-C5-C6-C7 98°; C5-C6-C7-O8 79°; C5-C6-O9-C10 -77°; C6-O9-C10-C11 -177°, 0.050
5: C2-C3-C4-C5 -83°; C4-C5-C6-C7 126°; C5-C6-C7-O8 79°; C5-C6-O9-C10 -178°; C6-O9-C10-C11 12°, 0.079